Conformers of COC(=O)[C@H]1CC[C@@H](/N=N/c2nnn[nH]2)[C@H]1[N+](=O)[O-], computed (gas phase, atoms numbered as in the SMILES, hydrogens last, ±0.1 kcal/mol)

conformer: shape | relative energy (kcal/mol)
- 1: C1-O2-C3-O4 -3°; O2-C3-C5-C6 -159°; C7-C8-N9-N10 -116°; N9-N10-C11-N12 -173°; C8-C16-N17-O18 -96° | 0.00
- 2: C1-O2-C3-O4 1°; O2-C3-C5-C6 32°; C7-C8-N9-N10 -116°; N9-N10-C11-N12 -172°; C8-C16-N17-O18 -95° | 0.60
- 3: C1-O2-C3-O4 0°; O2-C3-C5-C6 81°; C7-C8-N9-N10 -124°; N9-N10-C11-N12 -159°; C8-C16-N17-O18 -13°; hydrogen bond N15-H···O4 2.05 Å | 0.67